Isomers (calculated, gas phase, 298.15 K):

**C3H2FNS2 (±1.4 kJ/mol)**

isomer	enthalpy above the lowest of these (kJ/mol)
Fc1csc(S)n1	0.0
Fc1nc(S)cs1	6.6
Fc1cnsc1S	32.1

**C14H15N3O2S (±4 kJ/mol)**

isomer	enthalpy above the lowest of these (kJ/mol)
N[C@@H]1CCc2c(S(=O)(=O)Nc3ccccc3)ccnc21	0.0
CNc1cccc(S(N)(=O)=O)c1/C=N/c1ccccc1	26.4
CNc1cccc(S(N)(=O)=O)c1/N=C/c1ccccc1	33.3
O=C(Nc1c[nH]nc1Cc1ccccc1)[C@@H]1CCOS1	50.0
O=C(Cc1cccs1)[C@@]12CCCO[C@@H]1Nc1cn[nH]c12	127.1
CC(C)(c1ccccc1C#Cc1nnc[nH]1)S(C)(=O)=O	182.5

**C12H23N3O3 (±3 kJ/mol)**

isomer	enthalpy above the lowest of these (kJ/mol)
CO[C@@H]1CNC[C@@H](C(N)=O)[C@H]2N[C@](C)(CO)C[C@@H]21	0.0
CO[C@@]1(/C=N/O)CC[C@@H](NC(=O)CC(C)C)CN1	115.3
C[C@@H](O[C@H]1CCN(/C=N\OC(C)(C)C)C1)C(N)=O	116.5
CCO[C@@]1(NC(C)=O)CCC[C@@H](/C=N/O)NCC1	159.3

**C13H13F3 (±1.1 kJ/mol)**

isomer	enthalpy above the lowest of these (kJ/mol)
FC(F)(F)c1cccc(/C=C/C2CCC2)c1	0.0
FC(F)(F)c1cccc(/C=C\C2CCC2)c1	9.9

**C3H9NOS (±1.2 kJ/mol)**

isomer	enthalpy above the lowest of these (kJ/mol)
CSC[C@@H](N)O	0.0
NC[C@@H](S)CO	21.4
NCCOCS	63.0
COCSCN	77.3

**C16H23NO3S (±1.3 kJ/mol)**

isomer	enthalpy above the lowest of these (kJ/mol)
O=S(=O)(c1ccccc1)[C@@H]1CNC[C@@H]2CCCCOC[C@H]21	0.0
O=S(=O)(c1ccccc1)[C@@H]1CNC[C@@H]2CCCCOC[C@@H]21	0.8
O=S(=O)(c1ccccc1)[C@@H]1CNC[C@H]2CCCCOC[C@H]21	5.0
O=S(=O)(c1ccccc1)[C@@H]1CNC[C@H]2CCCCOC[C@@H]21	15.0

**C11H17N5O5S3 (±1.4 kJ/mol)**

isomer	enthalpy above the lowest of these (kJ/mol)
COC(=O)[C@@H](N[C@]1(OC)CCSCS1)S(=O)(=O)Nc1cnnnc1	0.0
COC(=O)[C@@H](N[C@@]1(OC)CCSCS1)S(=O)(=O)Nc1cnnnc1	7.1

**C9H12BN5O5 (±1.3 kJ/mol)**

isomer	enthalpy above the lowest of these (kJ/mol)
Nc1cc(/N=C\[C@@]2(C(=O)O)C[C@@H](NB(O)O)O2)cnn1	0.0
Nc1cc(/N=C\[C@@]2(C(=O)O)C[C@H](NB(O)O)O2)cnn1	1.2
Nc1cc(/N=C/[C@@]2(C(=O)O)C[C@H](NB(O)O)O2)cnn1	1.8
Nc1cc(/N=C/[C@@]2(C(=O)O)C[C@@H](NB(O)O)O2)cnn1	4.9